## Car of single atoms of Ca and F, Ca14F12, computed

Start (Å):
Ca -7.78 -0.01 0.08
Ca -5.34 0.04 0.10
Ca -3.11 0.14 -0.02
Ca -0.79 0.04 -0.02
F 1.40 0.06 -0.08
Ca 3.66 -0.09 -0.08
F 5.97 -0.05 -0.00
F 7.69 0.40 -0.04
Ca 7.78 2.68 -0.00
F 5.79 3.10 0.01
F 3.71 3.18 -0.04
F 2.70 5.48 -0.01
F 0.85 6.12 0.03
F -1.30 6.11 -0.04
F -3.31 5.55 -0.04
F -4.34 3.70 0.06
Ca -6.28 3.03 -0.08
Ca -7.66 2.23 0.13
Ca -2.43 -2.31 -0.01
Ca -6.83 -2.33 -0.03
Ca -5.67 -4.31 -0.02
F -3.54 -4.23 0.06
Ca 6.80 -2.32 0.13
Ca 2.43 -2.30 -0.09
F 3.49 -4.25 -0.14
Ca 5.77 -4.19 -0.11

Relaxed: Ca14F12
Energy released: 1726 kcal/mol, ±2%

Relaxed positions (Å):
Ca -8.83 -0.05 0.98
Ca -5.11 1.44 1.68
Ca -2.17 3.35 0.77
Ca 0.91 2.25 -0.40
F 2.11 0.91 -1.82
Ca 4.23 1.70 -1.41
F 4.68 -0.54 -1.23
F 6.84 -2.07 -1.82
Ca 6.72 0.06 -2.10
F 6.32 1.60 -0.71
F 5.37 1.25 -3.25
F 2.92 3.00 -0.26
F -0.73 3.58 -0.80
F -0.49 1.99 1.40
F -3.06 1.25 0.75
F -3.99 3.35 2.13
Ca -4.83 5.38 2.21
Ca -8.34 3.52 1.79
Ca -1.30 -0.10 1.14
Ca -6.51 -1.75 3.29
Ca -2.90 -2.56 4.03
F -1.63 -1.39 2.83
Ca 4.87 -2.71 -1.16
Ca 1.29 -1.14 -1.61
F 1.01 -2.61 -3.15
Ca 2.29 -4.24 -3.54

---

## Ladder of single atoms of Al and O, Al8O8

Start (Å):
Al 0.12 1.85 -0.10
Al 0.07 3.65 0.02
Al 0.01 5.47 0.03
Al -0.10 7.36 -0.08
Al -0.04 9.20 -0.08
Al -0.09 11.10 0.06
O 3.89 -0.04 -0.03
O 3.91 1.69 0.08
O 3.83 3.67 0.05
O 3.83 5.46 0.09
O 3.85 7.34 -0.01
O 3.83 9.17 0.03
O 3.94 11.11 0.03
Al 1.84 2.04 -0.05
O 1.90 5.85 -0.10
Al 2.02 9.40 -0.08

Relaxed: Al8O6 and O2 (oxygen)
Energy released: 5587 kJ/mol, ±2%

---

## Spring of single atoms of P, P24

Start (Å):
P (2.18, 1.62, 0.46); P (0.72, 2.59, 0.68); P (-0.98, 2.53, 1.06); P (-2.34, 1.47, 1.40); P (-2.65, -0.23, 2.10); P (-1.95, -1.93, 2.23); P (-0.49, -2.69, 2.54); P (1.28, -2.40, 2.86); P (2.35, -1.27, 3.20); P (2.65, 0.59, 3.61); P (1.74, 1.97, 4.04); P (0.18, 2.70, 4.30); P (-1.31, 2.39, 4.80); P (-2.50, 1.00, 5.19); P (-2.64, -0.64, 5.53); P (-1.60, -2.06, 5.73); P (-0.04, -2.78, 6.29); P (1.51, -2.19, 6.57); P (2.61, -0.81, 6.93); P (2.64, 0.95, 7.28); P (1.54, 2.29, 7.73); P (-0.18, 2.60, 8.11); P (-1.77, 1.98, 8.47); P (-2.81, 0.51, 8.84)

Relaxed: P24
Energy released: 55.5 eV, ±2%

Heated to 2200 K, 1.5 ps at each temperature: P14 and P10